Calculated electron affinities of radicals (gas phase, 298.15 K, from a machine-learned potential, ±0.5 kcal/mol):

radical: anion; electron affinity (kcal/mol)
C=C[C](C=O)c1ccc(N)cc1: C=C[C-](C=O)c1ccc(N)cc1; 44.7
C=CC(C=O)c1ccc([NH])cc1: C=CC(C=O)c1ccc([NH-])cc1; 45.5